## Electron affinities of radicals, computed (gas phase, 298.15 K, ±3 kJ/mol)

radical,anion,electron affinity (kJ/mol)
[NH]C1(NO)CCC(OC(F)(F)F)c2[nH]nnc21,[NH-]C1(NO)CCC(OC(F)(F)F)c2[nH]nnc21,214
NC1([N]O)CCC(OC(F)(F)F)c2[nH]nnc21,NC1([N-]O)CCC(OC(F)(F)F)c2[nH]nnc21,103
NC1(N[O])CCC(OC(F)(F)F)c2[nH]nnc21,NC1(N[O-])CCC(OC(F)(F)F)c2[nH]nnc21,120
NC1(NO)CCC(OC(F)(F)F)C2=C1N=N[N]2,NC1(NO)CCC(OC(F)(F)F)c2[n-]nnc21,405